Computed conformers (isolated molecules, atoms numbered as in the SMILES, hydrogens last, machine-learned potential, ±0.1 kcal/mol)

COCc1cccc(C=[N+]=[N-])c1:

conformer	shape	ΔE (kcal/mol)
1	C1-O2-C3-C4 69°; O2-C3-C4-C5 -136°; C7-C8-C9-N10 0°	0.00
2	C1-O2-C3-C4 68°; O2-C3-C4-C5 48°; C7-C8-C9-N10 -180°	0.08
3	C1-O2-C3-C4 -69°; O2-C3-C4-C5 135°; C7-C8-C9-N10 180°	0.09
4	C1-O2-C3-C4 68°; O2-C3-C4-C5 47°; C7-C8-C9-N10 0°	0.16
5	C1-O2-C3-C4 180°; O2-C3-C4-C5 179°; C7-C8-C9-N10 0°	0.38

O=C1C[C@@H]1[C@@H]1CO1:

conformer	shape	ΔE (kcal/mol)
1	C3-C4-C5-C6 49°	0.00
2	C3-C4-C5-C6 164°	0.76

O=C1C[C@@H]1[C@H]1CO1:

conformer	shape	ΔE (kcal/mol)
1	C3-C4-C5-C6 -111°	0.00
2	C3-C4-C5-C6 -18°	0.92

ClC#CC[C@@H]1CO1:

conformer	shape	ΔE (kcal/mol)
1	C3-C4-C5-C6 -94°	0.00
2	C3-C4-C5-C6 21°	0.42
3	C3-C4-C5-C6 150°	0.63